**Bond lengths and angles, computed (gas phase, atoms numbered as in the SMILES, hydrogens last)**

O=Cc1cscc1O

{"bond": "O1=C2", "length_angstrom": 1.222}
{"bond": "C2-C3", "length_angstrom": 1.450}
{"bond": "C3:C4", "length_angstrom": 1.376}
{"bond": "C4:S5", "length_angstrom": 1.693}
{"bond": "S5:C6", "length_angstrom": 1.716}
{"bond": "C6:C7", "length_angstrom": 1.366}
{"bond": "C7-O8", "length_angstrom": 1.344}
{"bond": "C7:C3", "length_angstrom": 1.434}

{"angle": "O1-C2-C3", "value_degrees": 122.7}
{"angle": "C2-C3-C4", "value_degrees": 125.0}
{"angle": "C2-C3-C7", "value_degrees": 122.9}
{"angle": "C4-C3-C7", "value_degrees": 112.1}
{"angle": "C3-C4-S5", "value_degrees": 111.5}
{"angle": "C4-S5-C6", "value_degrees": 92.9}
{"angle": "S5-C6-C7", "value_degrees": 111.1}
{"angle": "C6-C7-O8", "value_degrees": 124.3}
{"angle": "C6-C7-C3", "value_degrees": 112.4}
{"angle": "O8-C7-C3", "value_degrees": 123.4}

O=Cc1cscc1[N+](=O)[O-]

{"bond": "O1=C2", "length_angstrom": 1.211}
{"bond": "C2-C3", "length_angstrom": 1.489}
{"bond": "C3:C4", "length_angstrom": 1.371}
{"bond": "C4:S5", "length_angstrom": 1.702}
{"bond": "S5:C6", "length_angstrom": 1.699}
{"bond": "C6:C7", "length_angstrom": 1.365}
{"bond": "C7-N8", "length_angstrom": 1.452}
{"bond": "N8=O9", "length_angstrom": 1.224}
{"bond": "N8-O10", "length_angstrom": 1.221}
{"bond": "C7:C3", "length_angstrom": 1.430}

{"angle": "O1-C2-C3", "value_degrees": 120.9}
{"angle": "C2-C3-C4", "value_degrees": 120.0}
{"angle": "C2-C3-C7", "value_degrees": 130.2}
{"angle": "C4-C3-C7", "value_degrees": 109.8}
{"angle": "C3-C4-S5", "value_degrees": 112.8}
{"angle": "C4-S5-C6", "value_degrees": 92.6}
{"angle": "S5-C6-C7", "value_degrees": 110.5}
{"angle": "C6-C7-N8", "value_degrees": 120.0}
{"angle": "C6-C7-C3", "value_degrees": 114.4}
{"angle": "N8-C7-C3", "value_degrees": 125.6}
{"angle": "C7-N8-O9", "value_degrees": 117.6}
{"angle": "C7-N8-O10", "value_degrees": 117.4}
{"angle": "O9-N8-O10", "value_degrees": 125.0}

O=[N+]([O-])c1cscc1-c1ccccc1

{"bond": "O1=N2", "length_angstrom": 1.221}
{"bond": "N2-O3", "length_angstrom": 1.225}
{"bond": "N2-C4", "length_angstrom": 1.452}
{"bond": "C4:C5", "length_angstrom": 1.366}
{"bond": "C5:S6", "length_angstrom": 1.696}
{"bond": "S6:C7", "length_angstrom": 1.711}
{"bond": "C7:C8", "length_angstrom": 1.370}
{"bond": "C8-C9", "length_angstrom": 1.476}
{"bond": "C9:C10", "length_angstrom": 1.394}
{"bond": "C10:C11", "length_angstrom": 1.391}
{"bond": "C11:C12", "length_angstrom": 1.389}
{"bond": "C12:C13", "length_angstrom": 1.392}
{"bond": "C13:C14", "length_angstrom": 1.387}
{"bond": "C8:C4", "length_angstrom": 1.430}
{"bond": "C14:C9", "length_angstrom": 1.396}

{"angle": "O1-N2-O3", "value_degrees": 125.1}
{"angle": "O1-N2-C4", "value_degrees": 117.7}
{"angle": "O3-N2-C4", "value_degrees": 117.1}
{"angle": "N2-C4-C5", "value_degrees": 119.7}
{"angle": "N2-C4-C8", "value_degrees": 125.4}
{"angle": "C5-C4-C8", "value_degrees": 114.8}
{"angle": "C4-C5-S6", "value_degrees": 110.6}
{"angle": "C5-S6-C7", "value_degrees": 92.2}
{"angle": "S6-C7-C8", "value_degrees": 113.2}
{"angle": "C7-C8-C9", "value_degrees": 122.2}
{"angle": "C7-C8-C4", "value_degrees": 109.2}
{"angle": "C9-C8-C4", "value_degrees": 128.5}
{"angle": "C8-C9-C10", "value_degrees": 119.7}
{"angle": "C8-C9-C14", "value_degrees": 121.0}

O=[N+]([O-])c1cscc1Cl

{"bond": "O1=N2", "length_angstrom": 1.220}
{"bond": "N2-O3", "length_angstrom": 1.224}
{"bond": "N2-C4", "length_angstrom": 1.451}
{"bond": "C4:C5", "length_angstrom": 1.366}
{"bond": "C5:S6", "length_angstrom": 1.695}
{"bond": "S6:C7", "length_angstrom": 1.709}
{"bond": "C7:C8", "length_angstrom": 1.365}
{"bond": "C8-Cl9", "length_angstrom": 1.709}
{"bond": "C8:C4", "length_angstrom": 1.429}

{"angle": "O1-N2-O3", "value_degrees": 125.2}
{"angle": "O1-N2-C4", "value_degrees": 118.1}
{"angle": "O3-N2-C4", "value_degrees": 116.7}
{"angle": "N2-C4-C5", "value_degrees": 120.2}
{"angle": "N2-C4-C8", "value_degrees": 126.7}
{"angle": "C5-C4-C8", "value_degrees": 113.2}
{"angle": "C4-C5-S6", "value_degrees": 111.2}
{"angle": "C5-S6-C7", "value_degrees": 92.5}
{"angle": "S6-C7-C8", "value_degrees": 111.9}
{"angle": "C7-C8-Cl9", "value_degrees": 121.8}
{"angle": "C7-C8-C4", "value_degrees": 111.2}
{"angle": "Cl9-C8-C4", "value_degrees": 127.1}